Computed positions (Å), displacements from the relaxed shape (Å), forces (eV/Å, ±0.009) and work on the way back, half of force times distance (eV), distorted molecules. Atoms in the order of the SMILES, hydrogens last

**C[S@@](=O)/C=C(/C1CC1)[S@@](C)=O**

atom x y z dx dy dz Fx Fy Fz work
C1 2.029 2.214 -1.912 -0.007 0.001 0.019 -1.220 2.055 -3.519 0.028
S2 1.764 1.763 -0.308 -0.024 0.030 -0.089 0.142 0.224 4.359 0.192
O3 0.806 2.719 0.399 -0.010 0.021 0.042 0.689 -1.046 -1.332 0.042
C4 0.994 0.202 -0.559 0.095 -0.031 0.041 -1.373 -0.465 -2.071 0.100
C5 0.376 -0.567 0.335 0.022 -0.068 -0.041 0.619 1.607 2.203 0.093
C6 -0.479 -1.752 0.223 0.013 -0.058 0.009 -0.293 1.360 -2.531 0.053
C7 -0.784 -2.303 -1.205 0.029 -0.049 -0.064 -1.236 2.616 3.310 0.188
C8 -1.859 -1.543 -0.413 0.019 -0.015 -0.035 1.303 -4.596 1.669 -0.018
S9 0.671 0.038 2.121 0.012 0.073 0.020 0.504 -3.369 -0.671 0.127
C10 -0.862 0.838 2.399 0.056 0.047 0.049 -1.967 -3.571 -0.592 0.153
O11 0.655 -1.308 2.841 0.038 -0.012 -0.035 0.006 1.678 -0.207 0.006
H12 2.577 3.212 -1.954 0.032 0.040 -0.039 -0.912 -1.268 0.287 0.046
H13 1.024 2.290 -2.480 -0.043 -0.018 -0.064 1.520 0.115 0.786 0.059
H14 2.645 1.499 -2.446 -0.011 0.032 -0.022 0.136 -0.312 0.209 0.008
H15 0.776 -0.023 -1.610 0.002 0.000 0.036 0.463 -0.015 0.080 -0.002
H16 -0.449 -2.419 1.032 -0.045 -0.027 -0.002 0.261 -0.789 0.818 -0.004
H17 -0.867 -3.314 -1.145 0.015 0.014 0.070 -0.110 -2.607 -0.705 0.044
H18 -0.441 -1.759 -2.027 -0.044 0.008 -0.018 0.791 0.189 -1.125 0.007
H19 -2.665 -2.099 0.085 0.014 -0.001 0.021 0.401 0.252 -0.487 0.002
H20 -2.078 -0.624 -0.706 0.062 -0.088 0.010 -0.910 3.824 -1.292 0.203
H21 -0.861 1.658 1.783 0.074 -0.024 0.057 -0.195 2.251 -1.089 0.065
H22 -0.861 0.986 3.428 0.090 -0.070 0.024 -0.101 0.849 1.744 0.013
H23 -1.749 0.130 2.177 -0.029 0.034 0.068 1.486 1.019 0.156 -0.001

Sum of the work: 1.406 eV. Energy above the relaxed shape: 1.403 eV

**N=C(C[C@@H]1CO1)OCC=O**

atom x y z dx dy dz Fx Fy Fz work
N1 -0.852 0.811 -0.675 0.000 0.000 0.000 0.021 -0.008 -0.012 0.000
C2 -0.136 0.341 0.257 0.000 0.000 0.000 -0.020 0.031 0.012 0.000
C3 1.133 -0.462 0.162 0.000 0.000 0.000 -0.090 -0.086 -0.013 0.000
C4 1.257 -1.180 -1.148 0.000 0.000 0.000 -1.734 -1.632 -0.601 0.000
C5 2.543 -1.320 -1.824 0.000 0.000 0.000 -0.018 -0.085 -0.027 0.000
O6 1.583 -0.361 -2.278 0.000 0.000 0.000 -0.072 -0.062 0.104 0.000
O7 -0.468 0.550 1.552 0.000 0.000 0.000 0.001 0.005 -0.006 0.000
C8 -1.600 1.391 1.746 0.000 0.000 0.000 0.008 -0.015 0.000 0.000
C9 -2.886 0.714 1.327 0.000 0.000 0.000 0.038 0.002 -0.012 0.000
O10 -3.949 1.275 1.374 0.000 0.000 0.000 -0.034 0.015 0.002 0.000
H11 -0.452 0.592 -1.581 0.000 0.000 0.000 -0.014 0.000 0.008 0.000
H12 1.979 0.214 0.295 0.000 0.000 0.000 0.008 0.001 -0.018 0.000
H13 1.153 -1.176 0.986 0.000 0.000 0.000 0.000 0.002 -0.014 0.000
H14 0.413 -1.991 -1.379 -0.077 -0.074 -0.021 1.905 1.831 0.548 0.147
H15 2.704 -2.153 -2.495 0.000 0.000 0.000 0.003 0.010 0.008 0.000
H16 3.427 -0.895 -1.366 0.000 0.000 0.000 0.004 0.004 0.006 0.000
H17 -1.638 1.588 2.815 0.000 0.000 0.000 0.000 -0.001 0.009 0.000
H18 -1.495 2.326 1.199 0.000 0.000 0.000 -0.003 -0.004 -0.003 0.000
H19 -2.791 -0.339 1.012 0.000 0.000 0.000 0.000 -0.009 0.005 0.000

Sum of the work: 0.147 eV. Energy above the relaxed shape: 0.164 eV

**CC(C)(C)C(=O)/C=C\[C@@H](O)C1CCC1**

atom x y z dx dy dz Fx Fy Fz work
C1 0.612 -3.158 1.536 0.000 0.000 0.000 3.165 0.450 1.401 0.000
C2 1.594 -2.557 0.527 0.000 0.000 0.000 0.079 0.010 0.039 0.000
C3 2.970 -2.419 1.164 0.000 0.000 0.000 0.016 -0.002 -0.040 0.000
C4 1.689 -3.460 -0.710 0.000 0.000 0.000 0.001 0.002 0.018 0.000
C5 1.096 -1.186 0.079 0.000 0.000 0.000 0.027 -0.001 0.004 0.000
O6 1.824 -0.205 0.133 0.000 0.000 0.000 -0.008 0.000 -0.003 0.000
C7 -0.289 -1.093 -0.439 0.000 0.000 0.000 0.004 -0.037 0.008 0.000
C8 -0.991 0.047 -0.511 0.000 0.000 0.000 -0.005 0.012 0.003 0.000
C9 -0.521 1.418 -0.084 0.000 0.000 0.000 -0.010 0.014 -0.019 0.000
O10 0.435 1.928 -1.000 0.000 0.000 0.000 -0.017 0.011 0.010 0.000
C11 -1.685 2.381 -0.021 0.000 0.000 0.000 0.028 -0.013 -0.007 0.000
C12 -1.403 3.868 0.278 0.000 0.000 0.000 -0.025 -0.008 -0.007 0.000
C13 -2.509 4.233 -0.738 0.000 0.000 0.000 0.021 0.017 -0.014 0.000
C14 -2.362 2.818 -1.342 0.000 0.000 0.000 -0.012 0.024 0.019 0.000
H15 0.982 -4.129 1.866 0.000 0.000 0.000 0.061 0.026 0.026 0.000
H16 0.512 -2.518 2.413 0.000 0.000 0.000 0.067 0.008 0.029 0.000
H17 -0.299 -3.293 1.141 0.080 0.012 0.034 -3.378 -0.487 -1.490 0.163
H18 3.330 -3.403 1.468 0.000 0.000 0.000 -0.012 0.021 -0.002 0.000
H19 2.933 -1.774 2.040 0.000 0.000 0.000 -0.002 -0.001 0.006 0.000
H20 3.683 -1.986 0.465 0.000 0.000 0.000 0.005 -0.007 0.006 0.000
H21 2.069 -4.437 -0.411 0.000 0.000 0.000 0.000 0.004 -0.004 0.000
H22 2.374 -3.040 -1.446 0.000 0.000 0.000 -0.009 -0.004 0.004 0.000
H23 0.721 -3.609 -1.186 0.000 0.000 0.000 -0.001 -0.004 -0.006 0.000
H24 -0.760 -2.014 -0.756 0.000 0.000 0.000 0.003 0.002 0.005 0.000
H25 -1.997 -0.011 -0.915 0.000 0.000 0.000 -0.008 0.004 -0.005 0.000
H26 -0.067 1.341 0.910 0.000 0.000 0.000 0.005 -0.006 0.005 0.000
H27 1.218 1.381 -0.862 0.000 0.000 0.000 0.010 -0.011 0.000 0.000
H28 -2.429 1.986 0.674 0.000 0.000 0.000 -0.015 -0.004 0.017 0.000
H29 -0.418 4.143 -0.093 0.000 0.000 0.000 0.001 0.002 -0.001 0.000
H30 -1.520 4.208 1.305 0.000 0.000 0.000 0.006 0.008 0.002 0.000
H31 -3.474 4.357 -0.249 0.000 0.000 0.000 0.002 -0.001 0.003 0.000
H32 -2.331 5.082 -1.395 0.000 0.000 0.000 -0.007 -0.017 0.012 0.000
H33 -3.269 2.301 -1.648 0.000 0.000 0.000 -0.006 -0.011 -0.008 0.000
H34 -1.641 2.808 -2.156 0.000 0.000 0.000 0.014 -0.001 -0.011 0.000

Sum of the work: 0.163 eV. Energy above the relaxed shape: 0.149 eV

**CC(=O)NC#CCC(=O)O**

atom x y z dx dy dz Fx Fy Fz work
C1 2.055 0.052 -1.275 -0.004 0.010 -0.063 -2.341 -1.219 1.476 0.048
C2 1.241 -0.507 -2.479 -0.065 -0.042 -0.074 -0.685 2.923 6.753 0.289
O3 1.812 -0.752 -3.429 0.004 0.028 0.031 2.773 -2.273 -6.955 0.134
N4 -0.116 -0.565 -2.307 -0.043 -0.008 -0.058 0.712 0.703 1.638 0.066
C5 -0.640 -0.192 -1.104 0.090 0.075 0.005 2.194 -1.859 -6.140 -0.014
C6 -1.233 0.012 -0.139 0.021 0.001 -0.077 -3.219 0.987 5.958 0.263
C7 -1.821 0.258 1.175 0.012 -0.049 -0.065 1.179 3.003 1.034 0.100
C8 -0.758 0.205 2.327 0.045 -0.032 -0.019 -3.983 1.149 0.704 0.115
O9 0.359 -0.055 2.207 -0.001 -0.034 -0.016 3.754 -0.919 -0.403 -0.017
O10 -1.346 0.547 3.543 0.033 0.032 0.010 0.910 -0.154 0.458 -0.015
H11 1.756 1.071 -1.050 0.006 0.010 -0.066 -0.128 0.091 0.019 0.001
H12 3.089 0.040 -1.514 -0.029 0.023 -0.073 0.741 -0.294 -0.219 0.006
H13 1.790 -0.569 -0.340 -0.050 -0.012 -0.010 0.716 0.993 -1.282 0.017
H14 -0.636 -0.922 -3.058 -0.057 -0.018 -0.011 -1.026 -0.380 -0.722 -0.037
H15 -2.612 -0.342 1.508 0.017 0.054 0.020 -1.133 -1.215 -0.094 0.043
H16 -2.246 1.324 1.243 0.036 0.022 -0.030 0.583 -1.385 -0.178 0.002
H17 -0.682 0.538 4.310 -0.002 0.083 0.114 -1.047 -0.152 -2.045 0.122

Sum of the work: 1.123 eV. Energy above the relaxed shape: 1.133 eV

**CC(=O)N[C@@H]1O[C@H]1S(C)(=O)=O**

atom x y z dx dy dz Fx Fy Fz work
C1 -3.334 -0.824 -1.417 0.004 0.064 0.086 0.064 -2.964 -4.048 0.269
C2 -1.896 -0.700 -1.107 0.000 0.000 0.000 0.512 0.585 0.873 0.000
O3 -0.969 -1.183 -1.719 0.000 0.000 0.000 -0.295 -0.057 -0.115 0.000
N4 -1.728 0.062 0.028 0.000 0.000 0.000 0.459 0.133 0.207 0.000
C5 -0.505 0.507 0.566 0.000 0.000 0.000 -0.023 0.008 0.041 0.000
O6 0.380 1.269 -0.259 0.000 0.000 0.000 -0.004 0.003 -0.016 0.000
C7 0.801 -0.021 0.183 0.000 0.000 0.000 -0.001 -0.011 -0.025 0.000
S8 2.088 0.022 1.411 0.000 0.000 0.000 -0.001 0.005 -0.004 0.000
C9 3.405 0.782 0.522 0.000 0.000 0.000 0.020 -0.003 0.025 0.000
O10 2.431 -1.337 1.705 0.000 0.000 0.000 0.003 -0.003 0.002 0.000
O11 1.678 0.914 2.455 0.000 0.000 0.000 0.000 0.000 0.002 0.000
H12 -3.790 0.072 -1.748 0.000 0.000 0.000 -0.345 1.035 0.078 0.000
H13 -3.905 -1.334 -0.686 0.000 0.000 0.000 -0.461 -0.185 1.026 0.000
H14 -3.378 -1.537 -2.370 0.000 0.000 0.000 0.031 1.448 1.944 0.000
H15 -2.552 0.471 0.431 0.000 0.000 0.000 0.034 -0.014 -0.013 0.000
H16 -0.609 0.907 1.565 0.000 0.000 0.000 0.016 0.008 0.024 0.000
H17 0.901 -0.786 -0.574 0.000 0.000 0.000 0.007 0.013 0.017 0.000
H18 3.065 1.752 0.170 0.000 0.000 0.000 0.001 0.005 -0.001 0.000
H19 3.696 0.134 -0.300 0.000 0.000 0.000 0.002 0.001 -0.004 0.000
H20 4.224 0.894 1.230 0.000 0.000 0.000 -0.020 -0.006 -0.014 0.000

Sum of the work: 0.269 eV. Energy above the relaxed shape: 0.292 eV